Conformers, calculated (isolated molecules, atoms numbered as in the SMILES, hydrogens last, machine-learned potential, ±0.1 kcal/mol)

**NC(=O)c1ccccc1OC(=O)[C@H]1CC[C@@H](C(F)(F)F)C1**

conformer: shape | ΔE (kcal/mol)
1: H22-N1-C2-O3 -158°; N1-C2-C4-C5 43°; C8-C9-O10-C11 -126°; C9-O10-C11-O12 5°; O10-C11-C13-C14 71° | 0.00
2: H22-N1-C2-O3 157°; N1-C2-C4-C5 -47°; C8-C9-O10-C11 121°; C9-O10-C11-O12 -5°; O10-C11-C13-C14 153° | 0.57
3: H22-N1-C2-O3 11°; N1-C2-C4-C5 -42°; C8-C9-O10-C11 127°; C9-O10-C11-O12 -5°; O10-C11-C13-C14 180° | 0.93
4: H22-N1-C2-O3 -157°; N1-C2-C4-C5 41°; C8-C9-O10-C11 -125°; C9-O10-C11-O12 5°; O10-C11-C13-C14 -52° | 1.62
5: H22-N1-C2-O3 -11°; N1-C2-C4-C5 39°; C8-C9-O10-C11 -127°; C9-O10-C11-O12 11°; O10-C11-C13-C14 179° | 1.65

**CO[C@]12CC[C@H](SC)N[C@@]1(NN)CCCCO2**

1: C1-O2-C3-C4 -55°; C5-C6-S7-C8 173°; N9-C10-N11-N12 -43°; C10-N11-N12-H31 -87°; O2 on C3 axial; O17 on C3 equatorial; S7 on C6 equatorial; N11 on C10 equatorial; C13 on C10 axial; hydrogen bond N12-H···O2 2.12 Å | 0.00
2: C1-O2-C3-C4 -56°; C5-C6-S7-C8 80°; N9-C10-N11-N12 -40°; C10-N11-N12-H31 -87°; O2 on C3 axial; O17 on C3 equatorial; S7 on C6 equatorial; N11 on C10 equatorial; C13 on C10 axial; hydrogen bond N12-H···O2 2.26 Å; hydrogen bond N12-H···N9 2.18 Å | 0.16
3: C1-O2-C3-C4 -56°; C5-C6-S7-C8 173°; N9-C10-N11-N12 -40°; C10-N11-N12-H31 -90°; O2 on C3 axial; O17 on C3 equatorial; S7 on C6 equatorial; N11 on C10 equatorial; C13 on C10 axial; hydrogen bond N12-H···N9 2.17 Å | 0.53
4: C1-O2-C3-C4 -55°; C5-C6-S7-C8 78°; N9-C10-N11-N12 55°; C10-N11-N12-H31 -75° | 1.68
5: C1-O2-C3-C4 -55°; C5-C6-S7-C8 178°; N9-C10-N11-N12 54°; C10-N11-N12-H31 -74° | 2.31